Bond dissociation enthalpies, calculated (isolated molecules, 298.15 K, some bonds left out, ±0.5 kcal/mol)

CN(CC#N)CS(=O)(=O)c1cc(F)cnn1:

bond	radicals formed	bond dissociation enthalpy (kcal/mol)
C-N	methyl radical ([CH3]) + N#CC[N]CS(=O)(=O)c1cc(F)cnn1	84.1
C-N	C[N]CS(=O)(=O)c1cc(F)cnn1 + [CH2]C#N	73.2
C-C	[CH2]N(C)CS(=O)(=O)c1cc(F)cnn1 + [C]#N	111.6
C-N	C[N]CC#N + [CH2]S(=O)(=O)c1cc(F)cnn1	85.0
C-S	[CH2]N(C)CC#N + O=[S](=O)c1cc(F)cnn1	67.5
C-S	CN(CC#N)C[S](=O)=O + Fc1c[c]nnc1	71.4
C-F	CN(CC#N)CS(=O)(=O)c1c[c]cnn1 + fluorine atom ([F])	124.0
C-H	[CH2]N(CC#N)CS(=O)(=O)c1cc(F)cnn1 + hydrogen atom ([H])	94.7
C-H	CN([CH]C#N)CS(=O)(=O)c1cc(F)cnn1 + hydrogen atom ([H])	83.5
C-H	CN([CH]S(=O)(=O)c1cc(F)cnn1)CC#N + hydrogen atom ([H])	92.9
C-H	CN(CC#N)CS(=O)(=O)c1[c]c(F)cnn1 + hydrogen atom ([H])	117.2
C-H	CN(CC#N)CS(=O)(=O)c1cc(F)[c]nn1 + hydrogen atom ([H])	110.8

C[Si](C)(C)C(=NO)c1cncc(CC(=O)C2CCNC2)n1:

bond	radicals formed	bond dissociation enthalpy (kcal/mol)
C-Si	methyl radical ([CH3]) + C[Si](C)C(=NO)c1cncc(CC(=O)C2CCNC2)n1	91.6
C-Si	C[Si](C)C + O=C(Cc1cncc([C]=NO)n1)C1CCNC1	96.9
N-O	C[Si](C)(C)C(=[N])c1cncc(CC(=O)C2CCNC2)n1 + hydroxyl radical ([OH])	57.0
C-C	C[Si](C)(C)C(=NO)c1cnc[c]n1 + [CH2]C(=O)C1CCNC1	95.3
C-C	[CH2]c1cncc(C(=NO)[Si](C)(C)C)n1 + O=[C]C1CCNC1	73.0
C-C	C[Si](C)(C)C(=NO)c1cncc(C[C]=O)n1 + [CH]1CCNC1	83.1
C-H	[CH2][Si](C)(C)C(=NO)c1cncc(CC(=O)C2CCNC2)n1 + hydrogen atom ([H])	100.7
O-H	C[Si](C)(C)C(=N[O])c1cncc(CC(=O)C2CCNC2)n1 + hydrogen atom ([H])	79.0
C-H	C[Si](C)(C)C(=NO)c1[c]ncc(CC(=O)C2CCNC2)n1 + hydrogen atom ([H])	108.5
C-H	C[Si](C)(C)C(=NO)c1cn[c]c(CC(=O)C2CCNC2)n1 + hydrogen atom ([H])	107.1
C-H	C[Si](C)(C)C(=NO)c1cncc([CH]C(=O)C2CCNC2)n1 + hydrogen atom ([H])	87.7
C-H	C[Si](C)(C)C(=NO)c1cncc(CC(=O)[C]2CCNC2)n1 + hydrogen atom ([H])	88.0
C-H	C[Si](C)(C)C(=NO)c1cncc(CC(=O)C2[CH]CNC2)n1 + hydrogen atom ([H])	98.7
C-H	C[Si](C)(C)C(=NO)c1cncc(CC(=O)C2C[CH]NC2)n1 + hydrogen atom ([H])	92.0
N-H	C[Si](C)(C)C(=NO)c1cncc(CC(=O)C2CC[N]C2)n1 + hydrogen atom ([H])	92.6
C-H	C[Si](C)(C)C(=NO)c1cncc(CC(=O)C2[CH]NCC2)n1 + hydrogen atom ([H])	88.7

CC(N)(C#N)CF:

bond	radicals formed	bond dissociation enthalpy (kcal/mol)
C-C	methyl radical ([CH3]) + N#C[C](N)CF	74.7
C-N	C[C](C#N)CF + amino radical ([NH2])	79.1
C-C	C[C](N)CF + [C]#N	109.9
C-C	C[C](N)C#N + [CH2]F	75.1
C-F	[CH2]C(C)(N)C#N + fluorine atom ([F])	113.4
C-H	[CH2]C(N)(C#N)CF + hydrogen atom ([H])	103.6
N-H	CC([NH])(C#N)CF + hydrogen atom ([H])	104.2
C-H	CC(N)(C#N)[CH]F + hydrogen atom ([H])	102.3

CC(=O)C1CCCCS1:

bond	radicals formed	bond dissociation enthalpy (kcal/mol)
C-C	methyl radical ([CH3]) + O=[C]C1CCCCS1	84.7
C-C	acetyl radical (C[C]=O) + [CH]1CCCCS1	76.4
C-H	[CH2]C(=O)C1CCCCS1 + hydrogen atom ([H])	95.9
C-H	CC(=O)C1[CH]CCCS1 + hydrogen atom ([H])	98.1
C-H	CC(=O)C1C[CH]CCS1 + hydrogen atom ([H])	98.9
C-H	CC(=O)C1CC[CH]CS1 + hydrogen atom ([H])	98.3
C-H	CC(=O)C1CCC[CH]S1 + hydrogen atom ([H])	94.4

O=P(O)(O)OC1CCCC(c2ccccc2)C1:

bond	radicals formed	bond dissociation enthalpy (kcal/mol)
O-P	O=[P](O)OC1CCCC(c2ccccc2)C1 + hydroxyl radical ([OH])	123.3
O-P	O=[P](O)O + [O]C1CCCC(c2ccccc2)C1	114.4
C-O	[O]P(=O)(O)O + [CH]1CCCC(c2ccccc2)C1	95.8
C-C	O=P(O)(O)OC1C[CH]CCC1 + phenyl radical ([c]1ccccc1)	101.8
O-H	[O]P(=O)(O)OC1CCCC(c2ccccc2)C1 + hydrogen atom ([H])	114.9
C-H	O=P(O)(O)O[C]1CCCC(c2ccccc2)C1 + hydrogen atom ([H])	98.2
C-H	O=P(O)(O)OC1[CH]CCC(c2ccccc2)C1 + hydrogen atom ([H])	100.6
C-H	O=P(O)(O)OC1C[CH]CC(c2ccccc2)C1 + hydrogen atom ([H])	99.1
C-H	O=P(O)(O)OC1CC[CH]C(c2ccccc2)C1 + hydrogen atom ([H])	99.1
C-H	O=P(O)(O)OC1CCC[C](c2ccccc2)C1 + hydrogen atom ([H])	89.3
C-H	O=P(O)(O)OC1CCCC(c2[c]cccc2)C1 + hydrogen atom ([H])	112.3
C-H	O=P(O)(O)OC1CCCC(c2c[c]ccc2)C1 + hydrogen atom ([H])	112.4
C-H	O=P(O)(O)OC1CCCC(c2cc[c]cc2)C1 + hydrogen atom ([H])	112.9
C-H	O=P(O)(O)OC1[CH]C(c2ccccc2)CCC1 + hydrogen atom ([H])	100.5

O=C1CC([N+](=O)[O-])CO1:

bond	radicals formed	bond dissociation enthalpy (kcal/mol)
C-H	O=C1[CH]C([N+](=O)[O-])CO1 + hydrogen atom ([H])	97.6
C-H	O=C1C[C]([N+](=O)[O-])CO1 + hydrogen atom ([H])	95.1
C-H	O=C1CC([N+](=O)[O-])[CH]O1 + hydrogen atom ([H])	95.9
C-N	O=C1C[CH]CO1 + O=[N+][O-]	57.3

NC(=O)c1ncc(Br)cn1:

bond	radicals formed	bond dissociation enthalpy (kcal/mol)
C-N	amino radical ([NH2]) + O=[C]c1ncc(Br)cn1	102.3
C-C	N[C]=O + Brc1cn[c]nc1	96.7
C-Br	NC(=O)c1nc[c]cn1 + bromine atom ([Br])	82.2
N-H	[NH]C(=O)c1ncc(Br)cn1 + hydrogen atom ([H])	115.6
C-H	NC(=O)c1n[c]c(Br)cn1 + hydrogen atom ([H])	107.8